## Computed conformers (gas phase, atoms numbered as in the SMILES, hydrogens last, machine-learned potential, ±0.1 kcal/mol)

### C#C[C@H]1C[C@@H]2NC[C@H](SCc3nnco3)C[C@]23CCN[C@]13O

{"conformer": "1", "shape": "C7-C8-S9-C10 78°; C8-S9-C10-C11 70°; S9-C10-C11-N12 -98°; N20-C21-O22-H42 -91°; C4 on C5 equatorial; S9 on C8 axial; C18 on C17 axial; C21 on C17 equatorial", "relative_energy_kcal_per_mol": 0.00}
{"conformer": "2", "shape": "C7-C8-S9-C10 171°; C8-S9-C10-C11 96°; S9-C10-C11-N12 -106°; N20-C21-O22-H42 -85°; C4 on C5 equatorial; S9 on C8 axial; C18 on C17 axial; C21 on C17 equatorial", "relative_energy_kcal_per_mol": 0.99}
{"conformer": "3", "shape": "C7-C8-S9-C10 77°; C8-S9-C10-C11 71°; S9-C10-C11-N12 -97°; N20-C21-O22-H42 40°; C4 on C5 equatorial; S9 on C8 axial; C18 on C17 axial; C21 on C17 equatorial", "relative_energy_kcal_per_mol": 1.04}
{"conformer": "4", "shape": "C7-C8-S9-C10 97°; C8-S9-C10-C11 -62°; S9-C10-C11-N12 101°; N20-C21-O22-H42 -84°; C4 on C5 equatorial; S9 on C8 axial; C18 on C17 axial; C21 on C17 equatorial", "relative_energy_kcal_per_mol": 1.80}
{"conformer": "5", "shape": "C7-C8-S9-C10 77°; C8-S9-C10-C11 84°; S9-C10-C11-N12 109°; N20-C21-O22-H42 38°; C4 on C5 equatorial; S9 on C8 axial; C18 on C17 axial; C21 on C17 equatorial", "relative_energy_kcal_per_mol": 2.51}

### C#C[C@H]1C[C@@H]2NC[C@H](SCc3nnco3)C[C@@]23CCN[C@@]13O

{"conformer": "1", "shape": "C7-C8-S9-C10 95°; C8-S9-C10-C11 -58°; S9-C10-C11-N12 102°; N20-C21-O22-H42 -30°; C4 on C5 axial; S9 on C8 equatorial; C18 on C17 axial; C21 on C17 equatorial", "relative_energy_kcal_per_mol": 0.00}
{"conformer": "2", "shape": "C7-C8-S9-C10 62°; C8-S9-C10-C11 64°; S9-C10-C11-N12 -96°; N20-C21-O22-H42 -17°", "relative_energy_kcal_per_mol": 1.21}
{"conformer": "3", "shape": "C7-C8-S9-C10 172°; C8-S9-C10-C11 -62°; S9-C10-C11-N12 98°; N20-C21-O22-H42 32°", "relative_energy_kcal_per_mol": 1.92}
{"conformer": "4", "shape": "C7-C8-S9-C10 -180°; C8-S9-C10-C11 -67°; S9-C10-C11-N12 -103°; N20-C21-O22-H42 -13°", "relative_energy_kcal_per_mol": 2.67}
{"conformer": "5", "shape": "C7-C8-S9-C10 60°; C8-S9-C10-C11 65°; S9-C10-C11-N12 -94°; N20-C21-O22-H42 -51°", "relative_energy_kcal_per_mol": 3.47}

### C#C[C@H]1C[C@H]2[C@@H](C1)NCC[C@H](NC)C[C@@H]2C(F)F

{"conformer": "1", "shape": "C10-C11-N12-C13 66°; C14-C15-C16-F17 -60°", "relative_energy_kcal_per_mol": 0.00}
{"conformer": "2", "shape": "C10-C11-N12-C13 -68°; C14-C15-C16-F17 -60°", "relative_energy_kcal_per_mol": 0.13}
{"conformer": "3", "shape": "C10-C11-N12-C13 168°; C14-C15-C16-F17 -57°", "relative_energy_kcal_per_mol": 0.31}
{"conformer": "4", "shape": "C10-C11-N12-C13 68°; C14-C15-C16-F17 166°", "relative_energy_kcal_per_mol": 0.84}
{"conformer": "5", "shape": "C10-C11-N12-C13 75°; C14-C15-C16-F17 62°", "relative_energy_kcal_per_mol": 1.23}

### C#C[C@H]1C[C@H]2[C@@H](C1)NCC[C@@H](NC)C[C@H]2C(F)F

{"conformer": "1", "shape": "C10-C11-N12-C13 -57°; C14-C15-C16-F17 -64°", "relative_energy_kcal_per_mol": 0.00}
{"conformer": "2", "shape": "C10-C11-N12-C13 -170°; C14-C15-C16-F17 -63°", "relative_energy_kcal_per_mol": 0.22}
{"conformer": "3", "shape": "C10-C11-N12-C13 -56°; C14-C15-C16-F17 53°", "relative_energy_kcal_per_mol": 0.89}
{"conformer": "4", "shape": "C10-C11-N12-C13 -169°; C14-C15-C16-F17 -64°", "relative_energy_kcal_per_mol": 0.93}